Relaxed molecules: computed positions (bohr); atoms in the order of the SMILES, hydrogens last

{"atoms": ["C", "C", "C", "C", "C", "O", "O", "N", "C", "C", "N", "H", "H", "H", "H", "H", "H", "H", "H", "H", "H", "H", "H"],
 "positions": [[-1.475, -2.126, -7.012], [-2.199, -2.307, -4.605], [-4.919, -2.421, -3.829], [-0.279, -2.45, -2.523], [-0.302, -0.156, -0.818], [-1.548, 1.707, -1.063], [1.401, -0.561, 1.089], [1.584, 1.525, 2.762], [3.203, 1.021, 4.461], [3.751, 2.944, 6.476], [2.375, 5.305, 6.336], [0.501, -2.055, -7.528], [-2.848, -2.033, -8.521], [-6.158, -2.303, -5.464], [-5.366, -0.871, -2.549], [-5.312, -4.185, -2.836], [1.627, -2.633, -3.282], [-0.603, -4.105, -1.33], [4.198, -0.779, 4.485], [5.777, 3.339, 6.439], [3.391, 2.06, 8.307], [0.495, 4.952, 6.361], [2.703, 6.137, 4.645]]}

SMILES: C=C(C)CC(=O)O/N=C/CN

---

{"atoms": ["C", "C", "C", "C", "C", "C", "C", "C", "C", "C", "C", "C", "C", "C", "C", "S", "H", "H", "H", "H", "H", "H", "H", "H", "H", "H", "H", "H", "H", "H"],
 "positions": [[1.633, 6.855, -2.936], [0.294, 5.165, -1.583], [1.019, 2.501, -1.607], [0.12, 0.708, -0.048], [0.883, -1.949, -0.005], [-0.167, -3.543, 1.823], [0.495, -6.074, 1.966], [2.236, -7.115, 0.283], [2.948, -9.858, 0.444], [3.28, -5.532, -1.548], [2.621, -2.999, -1.699], [-1.878, 5.994, -0.054], [-4.252, 4.966, 0.117], [-5.89, 6.366, 1.718], [-4.728, 8.422, 2.759], [-1.655, 8.666, 1.792], [3.254, 6.26, -4.027], [1.127, 8.831, -2.972], [2.458, 2.023, -2.985], [-1.278, 1.242, 1.349], [-1.518, -2.771, 3.153], [-0.347, -7.259, 3.406], [4.391, -10.33, -0.944], [3.681, -10.322, 2.312], [1.316, -11.066, 0.102], [4.633, -6.297, -2.877], [3.472, -1.838, -3.148], [-4.805, 3.293, -0.909], [-7.834, 5.869, 2.078], [-5.509, 9.79, 4.047]]}

SMILES: C=C(/C=C/c1ccc(C)cc1)c1cccs1